Electron affinities of radicals (computed, gas phase, 298.15 K, ±0.019 eV)

radical,anion,electron affinity (eV)
O=C1[CH]CCC1[SiH3],O=C1[CH-]CCC1[SiH3],1.884
O=C1CCC[C]1[SiH3],O=C1CCC[C-]1[SiH3],2.148